**Isomers, computed (gas phase, 298.15 K, machine-learned potential, ±0.2 kcal/mol)**

C10H11ClOSi:

isomer,enthalpy above the lowest of these (kcal/mol)
O=C(/C=C\c1ccc(Cl)cc1)C[SiH3],4.5
O=C(/C=C/c1ccc(Cl)cc1)C[SiH3],0.0

C12H9ClO:

isomer,enthalpy above the lowest of these (kcal/mol)
C#C/C=C\C(=O)Cc1ccc(Cl)cc1,2.2
C#C/C=C/C(=O)Cc1ccc(Cl)cc1,0.0

C13H15NO2:

isomer,enthalpy above the lowest of these (kcal/mol)
NC(=O)[C@H]1C[C@@H](c2ccccc2)CCC1=O,0.2
NC(=O)[C@H]1C[C@H](c2ccccc2)CCC1=O,0.0